Relaxed molecules: computed positions (Å); atoms in the order of the SMILES, hydrogens last

# CC(C)CBB(O)O

| atom | x (Å) | y (Å) | z (Å) |
| --- | --- | --- | --- |
| C1 | -2.10 | 0.41 | -0.91 |
| C2 | -1.47 | -0.48 | 0.15 |
| C3 | -1.62 | 0.14 | 1.54 |
| C4 | 0.00 | -0.78 | -0.16 |
| B5 | 1.02 | 0.41 | -0.21 |
| B6 | 2.68 | 0.11 | -0.45 |
| O7 | 3.65 | 0.21 | 0.52 |
| O8 | 3.10 | -0.27 | -1.69 |
| H9 | -3.15 | 0.60 | -0.69 |
| H10 | -2.03 | -0.05 | -1.90 |
| H11 | -1.59 | 1.37 | -0.95 |
| H12 | -2.01 | -1.43 | 0.15 |
| H13 | -2.67 | 0.30 | 1.79 |
| H14 | -1.11 | 1.10 | 1.58 |
| H15 | -1.19 | -0.51 | 2.31 |
| H16 | 0.09 | -1.26 | -1.15 |
| H17 | 0.39 | -1.54 | 0.52 |
| H18 | 0.63 | 1.54 | -0.10 |
| H19 | 3.32 | 0.52 | 1.36 |
| H20 | 4.05 | -0.39 | -1.72 |

Bonds of each atom but hydrogen, with their lengths:
C1: C2 1.52, H9 1.09, H10 1.09, H11 1.09
C2: C1 1.52, C3 1.53, C4 1.53, H12 1.09
C3: C2 1.53, H13 1.09, H14 1.09, H15 1.10
C4: C2 1.53, B5 1.57, H16 1.10, H17 1.09
B5: C4 1.57, B6 1.70, H18 1.20
B6: B5 1.70, O7 1.38, O8 1.36
O7: B6 1.38, H19 0.95
O8: B6 1.36, H20 0.96

Angles: C1–C2–C3 111°, C1–C2–C4 112°, C3–C2–C4 111°, C2–C4–B5 119°, C4–B5–B6 120°, B5–B6–O7 125°, B5–B6–O8 119°, O7–B6–O8 116°

# C[C@H](O)N=O

| atom | x (Å) | y (Å) | z (Å) |
| --- | --- | --- | --- |
| C1 | 0.70 | 0.13 | 0.98 |
| C2 | -0.24 | -0.38 | -0.08 |
| O3 | 0.42 | -0.66 | -1.27 |
| N4 | -1.33 | 0.63 | -0.24 |
| O5 | -1.48 | 0.98 | -1.39 |
| H6 | 1.18 | 1.05 | 0.63 |
| H7 | 0.17 | 0.33 | 1.90 |
| H8 | 1.47 | -0.61 | 1.16 |
| H9 | -0.79 | -1.26 | 0.28 |
| H10 | -0.09 | -0.22 | -1.97 |

Bonds of each atom but hydrogen, with their lengths:
C1: C2 1.51, H6 1.10, H7 1.08, H8 1.08
C2: C1 1.51, O3 1.39, N4 1.49, H9 1.10
O3: C2 1.39, H10 0.97
N4: C2 1.49, O5 1.21
O5: N4 1.21

Double bond: N4=O5

Angles: C1–C2–O3 112°, C1–C2–N4 108°, O3–C2–N4 113°, C2–N4–O5 113°